Calculated binding of pairs of molecules (gas phase, best geometry found, against the relaxed molecules far apart, machine-learned potential, ±0.4 kJ/mol):

| pair | interaction energy (kJ/mol) |
| --- | --- |
| FC(F)CS with thiophene (c1ccsc1) | -20 |
| C=C(O)C1CC1 with chloroform (ClC(Cl)Cl) | -23 |
| CC#CN with trimethylamine (CN(C)C) | -31 |
| CC/C=C/CCl with 2-pyridone (O=c1cccc[nH]1) | -36 |
| N[C@@H](Br)C(=O)O with formaldehyde (C=O) | -39 |
| acetamide (CC(N)=O) with uracil (O=c1cc[nH]c(=O)[nH]1) | -59 |